## Tautomeric equilibria, calculated (gas phase, 298.15 K, ±0.02 eV)

tautomer A: tautomer B | ΔH (A to B) (eV) | ΔG (A to B) (eV)
CC(C)c1cccc(OC=CO)c1: CC(C)c1cccc(OCC=O)c1 | -0.216 | -0.220